Effects of one substituent, computed (isolated molecules, 298.15 K, ±3 kJ/mol):

**Bond dissociation enthalpy**

substituent	molecule	product	bond dissociation enthalpy (kJ/mol)
dimethylamino	CN(C)c1nc2ccc(Cl)cc2[nH]1	CN(C)C1=Nc2ccc(Cl)cc2[N]1 + [H]	346
amino	Nc1nc2ccc(Cl)cc2[nH]1	NC1=Nc2ccc(Cl)cc2[N]1 + [H]	363
methylthio	CSc1nc2ccc(Cl)cc2[nH]1	CSC1=Nc2ccc(Cl)cc2[N]1 + [H]	390
mercapto	Sc1nc2ccc(Cl)cc2[nH]1	SC1=Nc2ccc(Cl)cc2[N]1 + [H]	390
hydroxy	Oc1nc2ccc(Cl)cc2[nH]1	OC1=Nc2ccc(Cl)cc2[N]1 + [H]	392
fluoro	Fc1nc2ccc(Cl)cc2[nH]1	FC1=Nc2ccc(Cl)cc2[N]1 + [H]	396
acetamido	CC(=O)Nc1nc2ccc(Cl)cc2[nH]1	CC(=O)NC1=Nc2ccc(Cl)cc2[N]1 + [H]	399
chloro	Clc1ccc2nc(Cl)[nH]c2c1	ClC1=Nc2ccc(Cl)cc2[N]1 + [H]	405
bromo	Clc1ccc2nc(Br)[nH]c2c1	Clc1ccc2c(c1)[N]C(Br)=N2 + [H]	407
isopropyl	CC(C)c1nc2ccc(Cl)cc2[nH]1	CC(C)C1=Nc2ccc(Cl)cc2[N]1 + [H]	408
acetoxy	CC(=O)Oc1nc2ccc(Cl)cc2[nH]1	CC(=O)OC1=Nc2ccc(Cl)cc2[N]1 + [H]	412
ethynyl	C#Cc1nc2ccc(Cl)cc2[nH]1	C#CC1=Nc2ccc(Cl)cc2[N]1 + [H]	413
tert-butyl	CC(C)(C)c1nc2ccc(Cl)cc2[nH]1	CC(C)(C)C1=Nc2ccc(Cl)cc2[N]1 + [H]	413
cyano	N#Cc1nc2ccc(Cl)cc2[nH]1	N#CC1=Nc2ccc(Cl)cc2[N]1 + [H]	415
aminomethyl	NCc1nc2ccc(Cl)cc2[nH]1	NCC1=Nc2ccc(Cl)cc2[N]1 + [H]	419
methylsulfonyl	CS(=O)(=O)c1nc2ccc(Cl)cc2[nH]1	CS(=O)(=O)C1=Nc2ccc(Cl)cc2[N]1 + [H]	426
nitro	O=[N+]([O-])c1nc2ccc(Cl)cc2[nH]1	O=[N+]([O-])C1=Nc2ccc(Cl)cc2[N]1 + [H]	428
formyl	O=Cc1nc2ccc(Cl)cc2[nH]1	O=CC1=Nc2ccc(Cl)cc2[N]1 + [H]	435
acetyl	CC(=O)c1nc2ccc(Cl)cc2[nH]1	CC(=O)C1=Nc2ccc(Cl)cc2[N]1 + [H]	440
carboxy	O=C(O)c1nc2ccc(Cl)cc2[nH]1	O=C(O)C1=Nc2ccc(Cl)cc2[N]1 + [H]	442

**Loss of carbon dioxide**

substituent	molecule	product	reaction enthalpy (kJ/mol)
methylsulfonyl	COC(=O)CC(C(=O)O)S(C)(=O)=O	COC(=O)CCS(C)(=O)=O + O=C=O	-39
difluoromethyl	COC(=O)CC(C(=O)O)C(F)F	COC(=O)CCC(F)F + O=C=O	-36
acetyl	COC(=O)CC(C(C)=O)C(=O)O	COC(=O)CCC(C)=O + O=C=O	-34
acetoxy	COC(=O)CC(OC(C)=O)C(=O)O	COC(=O)CCOC(C)=O + O=C=O	-33
tert-butyl	COC(=O)CC(C(=O)O)C(C)(C)C	COC(=O)CCC(C)(C)C + O=C=O	-27
cyclopropyl	COC(=O)CC(C(=O)O)C1CC1	COC(=O)CCC1CC1 + O=C=O	-26
H	COC(=O)CCC(=O)O	CCC(=O)OC + O=C=O	-25
methyl	COC(=O)CC(C)C(=O)O	CCCC(=O)OC + O=C=O	-22